Computed electron affinities of radicals (gas phase, 298.15 K, ±0.02 eV):

{"radical": "[CH2]C(=O)CCOC=O", "anion": "[CH2-]C(=O)CCOC=O", "electron_affinity_ev": 2.258}
{"radical": "CC(=O)[CH]COC=O", "anion": "CC(=O)[CH-]COC=O", "electron_affinity_ev": 2.458}
{"radical": "C[Si](C)(C)[N]C(N)=O", "anion": "C[Si](C)(C)[N-]C(N)=O", "electron_affinity_ev": 2.910}
{"radical": "C[Si](C)(C)NC([NH])=O", "anion": "C[Si](C)(C)NC([NH-])=O", "electron_affinity_ev": 2.781}